Calculated electron affinities of radicals (gas phase, 298.15 K, ±2 kJ/mol)

radical: anion | electron affinity (kJ/mol)
[CH2]C(=O)c1cc(CO)c(OC)o1: [CH2-]C(=O)c1cc(CO)c(OC)o1 | 206.2
COc1oc(C(C)=O)cc1C[O]: COc1oc(C(C)=O)cc1C[O-] | 246.6
COc1oc(C([NH])=O)cc1S: COc1oc(C([NH-])=O)cc1S | 297.2
COc1oc(C(N)=O)cc1[S]: COc1oc(C(N)=O)cc1[S-] | 227.4